## Computed interaction energies of Cl and Br, H···Br (gas phase, molecules kept rigid in the shapes that they have in contact, zero with the same shapes far apart, ±0.1 kcal/mol)

distance (Å)	interaction energy (kcal/mol)
2.28	-0.7
2.48	-1.7
2.68	-1.9
2.88	-1.8
3.08	-1.6
3.38	-1.2
3.68	-0.9
4.18	-0.5
4.68	-0.3
5.68	-0.1
6.68	-0.1
8.68	0.0